Calculated bonds broken and formed (isolated molecules, 298.15 K, bond dissociation enthalpies in kJ/mol, machine-learned potential, ±2 kJ/mol):

C=CC=CC(=O)CCO + OO -> O + C=CC=CC(=O)C(O)CO
Broken: H-C in C=CC=CC(=O)CCO 390.0, O-O in OO 209.5
Formed: H-O in O 496.4, C-O in C=CC=CC(=O)C(O)CO 372.2
ΔH = 599.5 - 868.6 = -269.1 kJ/mol

CC(N)CCCl + OO -> NC(CO)CCCl + O
Broken: C-H in CC(N)CCCl 426.5, O-O in OO 209.5
Formed: C-O in NC(CO)CCCl 400.8, H-O in O 496.4
ΔH = 636.0 - 897.2 = -261.2 kJ/mol